## Proton affinities, calculated (isolated molecules, 298.15 K, ±2 kJ/mol)

### O=C(OCS)OCC1CCC1

ion formed: atom, proton affinity (kJ/mol)
- [OH+]=C(OCS)OCC1CCC1: O, 842.6
- O=C(OC[SH2+])OCC1CCC1: S, 786.5
- O=C(OCS)[OH+]CC1CCC1: O, 760.1
- O=C(OCC1CCC1)[OH+]CS: O, 753.3

### C#CCC(=O)N(C)CCN

- C#CCC(=O)N(C)CC[NH3+]: N, 971.8

### CC(=O)ON1CCCCC1

- CC(=O)O[NH+]1CCCCC1: N, 944.5
- CC(=[OH+])ON1CCCCC1: O, 891.6
- CC(=O)[OH+]N1CCCCC1: O, 778.1

### O=C(O)CCC(CO)c1ccncc1

- O=C(O)CCC(CO)c1cc[nH+]cc1: N, 966.5
- OCC(CCC(O)=[OH+])c1ccncc1: O, 867.4

### C=CCNS(=O)(=O)CC(N)=O

- C=CCNS(=O)(=O)CC(N)=[OH+]: O, 879.4

### O=Cc1ncccn1

- O=Cc1nccc[nH+]1: N, 889.2
- [OH+]=Cc1ncccn1: O, 823.0

### O=C(Nc1cc2c(nn1)CCCCS2)C12CCCCC1NCCC2

- O=C(Nc1cc2c(n[nH+]1)CCCCS2)C12CCCCC1NCCC2: N, 1020.0
- O=C(Nc1cc2c([nH+]n1)CCCCS2)C12CCCCC1NCCC2: N, 987.9
- [OH+]=C(Nc1cc2c(nn1)CCCCS2)C12CCCCC1NCCC2: O, 958.4
- O=C(Nc1cc2c(nn1)CCCCS2)C12CCCCC1[NH2+]CCC2: N, 950.3
- O=C(Nc1cc2c(nn1)CCCC[SH+]2)C12CCCCC1NCCC2: S, 801.7

### CC(=O)n1cnnc1

- CC(=O)n1cn[nH+]c1: N, 905.3
- CC(=[OH+])n1cnnc1: O, 764.0